# Bond dissociation enthalpies, calculated (gas phase, 298.15 K, ±2 kJ/mol)

## C#CC1CCCC1OC(C)=O

bond  radicals formed              bond dissociation enthalpy (kJ/mol)
C-H   C#C[C]1CCCC1OC(C)=O + [H]    362.5
C-O   C#CC1[CH]CCC1 + CC([O])=O    371.4
C-C   C#CC1CCCC1O[C]=O + [CH3]     392.8
C-H   C#CC1C[CH]CC1OC(C)=O + [H]   405.9
C-H   C#CC1CC[CH]C1OC(C)=O + [H]   407.3
C-H   C#CC1[CH]CCC1OC(C)=O + [H]   410.9
C-H   C#CC1CCC[C]1OC(C)=O + [H]    410.9
C-H   C#CC1CCCC1OC([CH2])=O + [H]  412.2
C-O   C#CC1CCCC1[O] + C[C]=O       414.1
C-C   [C]#C + CC(=O)OC1[CH]CCC1    512.9
C-H   [C]#CC1CCCC1OC(C)=O + [H]    556.8

## C#CC1CCCC1S(C)(=O)=O

bond  radicals formed                 bond dissociation enthalpy (kJ/mol)
C-S   C#CC1[CH]CCC1 + C[S](=O)=O      301.7
C-S   C#CC1CCCC1[S](=O)=O + [CH3]     304.8
C-H   C#C[C]1CCCC1S(C)(=O)=O + [H]    356.2
C-H   C#CC1CC[CH]C1S(C)(=O)=O + [H]   407.0
C-H   C#CC1C[CH]CC1S(C)(=O)=O + [H]   409.6
C-H   C#CC1CCC[C]1S(C)(=O)=O + [H]    410.2
C-H   C#CC1[CH]CCC1S(C)(=O)=O + [H]   420.0
C-H   C#CC1CCCC1S([CH2])(=O)=O + [H]  437.5
C-C   [C]#C + CS(=O)(=O)C1[CH]CCC1    512.9
C-H   [C]#CC1CCCC1S(C)(=O)=O + [H]    558.6

## C#CC1CCCC1[N+](=O)[O-]

bond  radicals formed                  bond dissociation enthalpy (kJ/mol)
C-N   C#CC1[CH]CCC1 + O=[N+][O-]       253.2
C-H   C#C[C]1CCCC1[N+](=O)[O-] + [H]   358.8
C-H   C#CC1CCC[C]1[N+](=O)[O-] + [H]   393.6
C-H   C#CC1CC[CH]C1[N+](=O)[O-] + [H]  406.1
C-H   C#CC1C[CH]CC1[N+](=O)[O-] + [H]  407.3
C-H   C#CC1[CH]CCC1[N+](=O)[O-] + [H]  412.3
C-C   [C]#C + O=[N+]([O-])C1[CH]CCC1   505.1
C-H   [C]#CC1CCCC1[N+](=O)[O-] + [H]   559.1

## C#CC1CCCC1c1ccccc1

bond  radicals formed              bond dissociation enthalpy (kJ/mol)
C-H   C#CC1CCC[C]1c1ccccc1 + [H]   353.9
C-H   C#C[C]1CCCC1c1ccccc1 + [H]   354.9
C-H   C#CC1CC[CH]C1c1ccccc1 + [H]  402.0
C-H   C#CC1C[CH]CC1c1ccccc1 + [H]  407.2
C-H   C#CC1[CH]CCC1c1ccccc1 + [H]  407.6
C-C   C#CC1[CH]CCC1 + [c]1ccccc1   421.5
C-H   C#CC1CCCC1c1[c]cccc1 + [H]   467.2
C-H   C#CC1CCCC1c1c[c]ccc1 + [H]   470.6
C-H   C#CC1CCCC1c1cc[c]cc1 + [H]   472.4
C-C   [C]#C + [CH]1CCCC1c1ccccc1   509.9
C-H   [C]#CC1CCCC1c1ccccc1 + [H]   557.1

## C=CC1CCCC1Br

bond  radicals formed        bond dissociation enthalpy (kJ/mol)
C-Br  C=CC1[CH]CCC1 + [Br]   289.6
C-H   C=C[C]1CCCC1Br + [H]   334.1
C-H   C=CC1CC[CH]C1Br + [H]  393.3
C-C   [CH]=C + BrC1[CH]CCC1  394.0
C-H   C=CC1CCC[C]1Br + [H]   405.5
C-H   C=CC1C[CH]CC1Br + [H]  406.2
C-H   C=CC1[CH]CCC1Br + [H]  407.0
C-H   C=[C]C1CCCC1Br + [H]   452.4
C-H   [CH]=CC1CCCC1Br + [H]  464.7

## C=CC1CCCC1C#N

bond  radicals formed         bond dissociation enthalpy (kJ/mol)
C-H   C=C[C]1CCCC1C#N + [H]   344.4
C-H   C=CC1CCC[C]1C#N + [H]   370.1
C-H   C=CC1C[CH]CC1C#N + [H]  405.2
C-H   C=CC1[CH]CCC1C#N + [H]  407.0
C-H   C=CC1CC[CH]C1C#N + [H]  409.8
C-C   [CH]=C + N#CC1[CH]CCC1  411.7
C-H   C=[C]C1CCCC1C#N + [H]   454.1
C-H   [CH]=CC1CCCC1C#N + [H]  465.2
C-C   C=CC1[CH]CCC1 + [C]#N   493.7

## C=CC1CCCC1C(=O)OC

bond  radicals formed              bond dissociation enthalpy (kJ/mol)
C-H   C=C[C]1CCCC1C(=O)OC + [H]    342.7
C-O   C=CC1CCCC1C([O])=O + [CH3]   366.7
C-H   C=CC1CCC[C]1C(=O)OC + [H]    378.9
C-C   C=CC1[CH]CCC1 + CO[C]=O      380.9
C-H   C=CC1[CH]CCC1C(=O)OC + [H]   409.5
C-C   [CH]=C + COC(=O)C1[CH]CCC1   409.7
C-H   C=CC1C[CH]CC1C(=O)OC + [H]   410.4
C-H   C=CC1CC[CH]C1C(=O)OC + [H]   411.6
C-H   [CH2]OC(=O)C1CCCC1C=C + [H]  416.9
C-O   C=CC1CCCC1[C]=O + C[O]       421.5
C-H   C=[C]C1CCCC1C(=O)OC + [H]    455.9
C-H   [CH]=CC1CCCC1C(=O)OC + [H]   466.5

## C=CC1CCCC1C(C)=O

bond  radicals formed             bond dissociation enthalpy (kJ/mol)
C-C   C=CC1[CH]CCC1 + C[C]=O      339.5
C-H   C=C[C]1CCCC1C(C)=O + [H]    346.2
C-C   C=CC1CCCC1[C]=O + [CH3]     356.4
C-H   C=CC1CCC[C]1C(C)=O + [H]    368.6
C-H   [CH2]C(=O)C1CCCC1C=C + [H]  403.0
C-H   C=CC1[CH]CCC1C(C)=O + [H]   407.4
C-H   C=CC1CC[CH]C1C(C)=O + [H]   408.1
C-H   C=CC1C[CH]CC1C(C)=O + [H]   411.4
C-C   [CH]=C + CC(=O)C1[CH]CCC1   412.0
C-H   C=[C]C1CCCC1C(C)=O + [H]    452.7
C-H   [CH]=CC1CCCC1C(C)=O + [H]   465.4